**Geometry and vibrations (computed, isolated molecules, Å, at the energy minimum)**

C#CC[C@@](N)(O)CS(C)(=O)=O, C6H11NO3S

Vibrational wavenumbers, cm⁻¹: 55, 77, 116, 153, 196, 206, 239, 276, 286, 295, 342, 353, 369, 402, 444, 475, 509, 525, 615, 631, 648, 668, 722, 794, 820, 888, 914, 936, 974, 986, 992, 1071, 1085, 1106, 1170, 1191, 1275, 1293, 1320, 1349, 1360, 1384, 1434, 1452, 1461, 1476, 1477, 1641, 2175, 3058, 3063, 3067, 3107, 3130, 3167, 3193, 3460, 3477, 3571, 3667
Zero-point energy: 458.1 kJ/mol
Entropy at 298.15 K (vibrations below 60 cm^-1 counted as 60): 449.8 J/(mol K)
Rotational constants (GHz): 1.647, 0.638, 0.572

22
C#CC[C@@](N)(O)CS(C)(=O)=O
C 2.911 -1.582 -0.998
C -0.472 -0.779 -0.374
C 0.320 -2.076 -0.625
O -2.300 1.059 1.190
H 0.166 -2.755 0.214
H 1.054 0.132 0.895
H -0.895 3.495 0.940
H 0.647 0.288 -1.708
O -0.527 1.490 2.871
H 0.724 2.774 0.735
C 1.744 -1.833 -0.829
H -0.824 -0.162 -2.258
H -2.317 -0.462 0.075
H -0.559 2.450 -0.487
C 0.003 -0.153 0.942
H -0.113 -2.545 -1.509
S -0.908 1.271 1.508
H -0.125 -0.863 1.760
O -1.804 -1.192 -0.305
H 3.945 -1.393 -1.147
N -0.330 0.196 -1.449
C -0.340 2.641 0.558

C#CC[C@@](N)(O)C[SiH3], C5H11NOSi

Vibrational wavenumbers, cm⁻¹: 75, 92, 136, 159, 205, 303, 327, 340, 369, 408, 425, 428, 494, 527, 560, 647, 666, 672, 778, 806, 844, 878, 918, 956, 959, 964, 979, 1028, 1068, 1101, 1182, 1244, 1278, 1310, 1328, 1444, 1458, 1472, 1663, 2170, 2237, 2252, 2268, 3041, 3068, 3096, 3121, 3459, 3493, 3581, 3778
Zero-point energy: 395.1 kJ/mol
Entropy at 298.15 K (vibrations below 60 cm^-1 counted as 60): 406.0 J/(mol K)
Rotational constants (GHz): 3.211, 0.968, 0.890

19
C#CC[C@@](N)(O)C[SiH3]
H 0.219 1.895 -1.422
H 0.298 -3.261 -0.271
H -0.222 -2.105 1.777
H -0.443 -0.915 -1.911
H 1.955 -0.961 -0.925
C -0.306 0.934 0.831
H 2.099 -0.207 0.641
C -2.150 2.699 0.060
H 0.505 1.447 1.346
C 0.277 0.233 -0.407
C 1.396 -0.721 -0.017
H -2.881 3.405 -0.249
C -1.330 1.905 0.450
H 1.974 -2.974 1.407
O 0.874 1.207 -1.259
H -1.567 0.081 -1.263
H -0.732 0.192 1.504
N -0.782 -0.520 -1.043
Si 0.814 -2.333 0.750

C#CC[C@@](N)(O)C[Si](C)(C)C, C8H17NOSi

Vibrational wavenumbers, cm⁻¹: 43, 56, 90, 111, 149, 154, 170, 178, 189, 202, 223, 233, 236, 295, 325, 338, 378, 406, 425, 426, 487, 614, 643, 645, 662, 679, 688, 702, 708, 715, 777, 815, 815, 853, 865, 878, 882, 917, 956, 1008, 1052, 1176, 1183, 1218, 1270, 1281, 1286, 1293, 1312, 1324, 1424, 1458, 1460, 1463, 1467, 1468, 1471, 1477, 1485, 1664, 2167, 3023, 3024, 3025, 3028, 3067, 3088, 3103, 3105, 3107, 3109, 3112, 3119, 3130, 3460, 3504, 3600, 3782
Zero-point energy: 620.4 kJ/mol
Entropy at 298.15 K (vibrations below 60 cm^-1 counted as 60): 509.4 J/(mol K)
Rotational constants (GHz): 1.972, 0.477, 0.473

28
C#CC[C@@](N)(O)C[Si](C)(C)C
C -1.853 -0.187 -1.931
H -0.698 -1.259 2.875
H -0.200 1.752 -2.272
O -1.301 1.050 0.071
H 2.741 -2.266 0.555
H 1.461 -3.033 1.493
H 2.783 0.961 1.870
N 0.243 0.991 -1.772
H -1.425 -0.820 -2.708
H 1.543 1.804 0.949
C -0.054 -0.391 2.721
C 2.073 -2.134 1.408
Si 1.008 -0.609 1.204
C -3.071 1.939 -2.983
H 2.754 0.807 0.118
H -0.857 -1.612 0.024
H -2.566 -0.777 -1.357
H 2.688 -2.066 2.306
H 0.511 -1.459 -1.066
C 2.122 0.881 1.005
H -3.558 2.784 -3.401
H 0.562 -0.272 3.614
C -2.541 0.951 -2.536
H 0.953 1.386 -1.171
C -0.073 -0.926 -0.313
H -0.692 0.486 2.618
H -1.824 1.749 -0.335
C -0.729 0.270 -0.986

C#CC[C@@](N)(O)OC(C)=O, C6H9NO3

Vibrational wavenumbers, cm⁻¹: 52, 62, 96, 144, 151, 218, 310, 314, 329, 357, 400, 419, 466, 531, 589, 633, 636, 646, 662, 676, 786, 817, 891, 960, 978, 993, 1037, 1075, 1078, 1230, 1252, 1297, 1319, 1410, 1416, 1471, 1477, 1484, 1488, 1656, 1758, 2178, 3066, 3079, 3131, 3144, 3182, 3462, 3531, 3627, 3697
Zero-point energy: 392.7 kJ/mol
Entropy at 298.15 K (vibrations below 60 cm^-1 counted as 60): 427.3 J/(mol K)
Rotational constants (GHz): 1.714, 1.133, 0.881

19
C#CC[C@@](N)(O)OC(C)=O
C -0.385 0.146 -1.107
H -2.128 -0.631 -1.689
H -1.536 2.868 2.328
H 0.808 -1.436 2.439
C 0.982 -2.079 1.578
C -1.043 2.475 1.474
H 1.938 -2.580 1.684
H 0.080 2.166 -1.518
O 0.239 -0.363 -2.221
C -0.471 2.042 0.506
H 0.171 -2.800 1.530
N -1.757 0.261 -1.395
C 0.197 1.493 -0.670
H 1.260 1.368 -0.477
H -2.266 0.600 -0.591
O 1.995 -0.952 -0.284
O -0.231 -0.806 0.028
H 1.154 -0.542 -1.958
C 0.994 -1.230 0.344

C#CC[C@@](N)(O)[S@@](C)=O, C5H9NO2S

Vibrational wavenumbers, cm⁻¹: 69, 99, 113, 203, 227, 265, 270, 311, 321, 344, 353, 388, 408, 504, 539, 618, 648, 665, 704, 761, 835, 879, 943, 954, 968, 995, 1063, 1113, 1177, 1264, 1309, 1326, 1368, 1436, 1467, 1473, 1476, 1671, 2179, 3050, 3057, 3108, 3159, 3166, 3463, 3502, 3586, 3592
Zero-point energy: 367.2 kJ/mol
Entropy at 298.15 K (vibrations below 60 cm^-1 counted as 60): 415.6 J/(mol K)
Rotational constants (GHz): 2.928, 0.901, 0.823

18
C#CC[C@@](N)(O)[S@@](C)=O
S 1.157 -0.371 1.357
O 2.217 0.670 1.176
H -0.209 2.030 0.809
C -2.705 1.976 -1.233
H 1.533 0.935 -0.686
H 1.072 -2.660 0.686
C -0.877 1.210 0.544
H -0.350 -1.664 -0.984
O 0.772 0.475 -1.085
H 2.685 -2.131 1.231
N -0.838 -1.061 -0.336
C -0.028 0.065 -0.020
H -1.371 0.869 1.455
H -3.429 2.282 -1.947
C 1.818 -1.871 0.631
H -1.693 -0.752 -0.785
H 2.119 -1.662 -0.394
C -1.874 1.658 -0.421

C#CC[C@@](N)(O)[S@](C)=O, C5H9NO2S

Vibrational wavenumbers, cm⁻¹: 74, 86, 123, 213, 240, 271, 280, 298, 310, 334, 360, 394, 439, 481, 587, 612, 627, 652, 666, 710, 854, 926, 951, 962, 967, 992, 1062, 1114, 1158, 1233, 1300, 1326, 1350, 1450, 1462, 1470, 1484, 1666, 2184, 3047, 3052, 3110, 3157, 3162, 3463, 3488, 3574, 3591
Zero-point energy: 366.7 kJ/mol
Entropy at 298.15 K (vibrations below 60 cm^-1 counted as 60): 414.4 J/(mol K)
Rotational constants (GHz): 1.956, 1.213, 1.005

18
C#CC[C@@](N)(O)[S@](C)=O
H 1.930 -0.817 0.987
S -1.000 0.712 -0.854
H 0.284 -1.402 1.114
N 1.592 0.873 -0.976
C -2.044 -0.494 -0.038
C 0.579 0.545 1.847
H -3.059 -0.262 -0.350
C 0.291 1.416 2.627
H 0.055 2.194 3.310
C 0.645 -0.120 -0.552
O 0.625 -1.290 -1.314
H -1.951 -0.381 1.041
H 1.385 1.166 -1.924
H 0.175 -1.050 -2.145
C 0.883 -0.520 0.896
O -1.145 0.452 -2.323
H 2.521 0.470 -0.977
H -1.763 -1.491 -0.371